# Proton affinities (computed, gas phase, 298.15 K, machine-learned potential, ±0.5 kcal/mol)

## CC(=O)C(=O)C1CO1

| ion formed | atom | proton affinity (kcal/mol) |
| --- | --- | --- |
| CC(=[OH+])C(=O)C1CO1 | O | 193.6 |
| CC(=O)C(=O)C1C[OH+]1 | O | 188.0 |
| CC(=O)C(=[OH+])C1CO1 | O | 187.8 |

## CC(=O)C(=O)C=O

| ion formed | atom | proton affinity (kcal/mol) |
| --- | --- | --- |
| CC(=[OH+])C(=O)C=O | O | 187.0 |
| CC(=O)C(=O)C=[OH+] | O | 177.2 |
| CC(=O)C(=[OH+])C=O | O | 175.8 |

## CC(=O)C(=O)CC#N

| ion formed | atom | proton affinity (kcal/mol) |
| --- | --- | --- |
| CC(=O)C(=O)CC#[NH+] | N | 188.4 |
| CC(=[OH+])C(=O)CC#N | O | 179.2 |
| CC(=O)C(=[OH+])CC#N | O | 174.6 |

## CC(=O)C(=O)CF

| ion formed | atom | proton affinity (kcal/mol) |
| --- | --- | --- |
| CC(=[OH+])C(=O)CF | O | 184.1 |
| CC(=O)C(=[OH+])CF | O | 180.0 |

## CC(=O)C(=O)[N+](=O)[O-]

| ion formed | atom | proton affinity (kcal/mol) |
| --- | --- | --- |
| CC(=O)C(=[OH+])[N+](=O)[O-] | O | 158.5 |

## CC(=O)CC(=O)C(=O)O

| ion formed | atom | proton affinity (kcal/mol) |
| --- | --- | --- |
| CC(=[OH+])CC(=O)C(=O)O | O | 197.4 |
| CC(=O)CC(=O)C(=O)[OH2+] | O | 170.2 |

## CC(=O)CC(=O)C=O

| ion formed | atom | proton affinity (kcal/mol) |
| --- | --- | --- |
| CC(=[OH+])CC(=O)C=O | O | 197.7 |

## CC(C)(C)C(=O)C=O

| ion formed | atom | proton affinity (kcal/mol) |
| --- | --- | --- |
| CC(C)(C)C(=[OH+])C=O | O | 190.2 |
| CC(C)(C)C(=O)C=[OH+] | O | 183.8 |

## CC(C)C(=O)C(=O)Br

| ion formed | atom | proton affinity (kcal/mol) |
| --- | --- | --- |
| CC(C)C(=[OH+])C(=O)Br | O | 183.1 |
| CC(C)C(=O)C(=[OH+])Br | O | 177.7 |

## CC(C)C(=O)C=O

| ion formed | atom | proton affinity (kcal/mol) |
| --- | --- | --- |
| CC(C)C(=[OH+])C=O | O | 187.6 |
| CC(C)C(=O)C=[OH+] | O | 181.1 |

## CCC(=O)C(=O)N(C)C

| ion formed | atom | proton affinity (kcal/mol) |
| --- | --- | --- |
| CCC(=O)C(=[OH+])N(C)C | O | 212.4 |

## CN(C)C(=O)C(N)=O

| ion formed | atom | proton affinity (kcal/mol) |
| --- | --- | --- |
| CN(C)C(=[OH+])C(N)=O | O | 208.9 |
| CN(C)C(=O)C(N)=[OH+] | O | 204.7 |